# Bond lengths and angles (computed, isolated molecules, atoms numbered as in the SMILES, hydrogens last)

## CN(C)c1cccc(OCN)c1C(=O)OCC(=O)C1CCCCC1

bond,length (Å)
C1-N2,1.443
N2-C3,1.452
N2-C4,1.376
C4:C5,1.406
C5:C6,1.385
C6:C7,1.388
C7:C8,1.390
C8-O9,1.369
O9-C10,1.444
C10-N11,1.425
C8:C12,1.398
C12-C13,1.489
C13=O14,1.205
C13-O15,1.354
O15-C16,1.417
C16-C17,1.519
C17=O18,1.209
C17-C19,1.509
C19-C20,1.525
C20-C21,1.525
C21-C22,1.525
C22-C23,1.525
C23-C24,1.524
C12:C4,1.416
C24-C19,1.538

angle,value (degrees)
C1-N2-C3,114.4
C1-N2-C4,119.2
C3-N2-C4,121.6
N2-C4-C5,120.4
N2-C4-C12,121.8
C5-C4-C12,117.7
C4-C5-C6,121.1
C5-C6-C7,121.3
C6-C7-C8,118.4
C7-C8-O9,120.8
C7-C8-C12,121.5
O9-C8-C12,117.6
C8-O9-C10,114.7
O9-C10-N11,115.3

## CN(C)c1cccc(Oc2ncno2)c1C(=O)O

bond,length (Å)
C1-N2,1.458
N2-C3,1.469
N2-C4,1.433
C4:C5,1.391
C5:C6,1.389
C6:C7,1.385
C7:C8,1.384
C8-O9,1.390
O9-C10,1.323
C10:N11,1.294
N11:C12,1.372
C12:N13,1.300
N13:O14,1.415
C8:C15,1.398
C15-C16,1.511
C16=O17,1.203
C16-O18,1.333
C15:C4,1.411
O14:C10,1.320

angle,value (degrees)
C1-N2-C3,110.7
C1-N2-C4,115.3
C3-N2-C4,111.6
N2-C4-C5,121.1
N2-C4-C15,118.4
C5-C4-C15,120.5
C4-C5-C6,120.5
C5-C6-C7,120.0
C6-C7-C8,119.1
C7-C8-O9,116.0
C7-C8-C15,122.7
O9-C8-C15,121.0
C8-O9-C10,115.4
O9-C10-N11,128.9

## CN(C)c1cccc(P(C)C)c1C(=O)Cc1ncc[nH]1

bond,length (Å)
C1-N2,1.448
N2-C3,1.458
N2-C4,1.404
C4:C5,1.395
C5:C6,1.388
C6:C7,1.390
C7:C8,1.398
C8-P9,1.841
P9-C10,1.838
P9-C11,1.836
C8:C12,1.406
C12-C13,1.491
C13=O14,1.219
C13-C15,1.522
C15-C16,1.491
C16:N17,1.314
N17:C18,1.379
C18:C19,1.366
C19:N20,1.374
C12:C4,1.406
N20:C16,1.358

angle,value (degrees)
C1-N2-C3,111.3
C1-N2-C4,117.1
C3-N2-C4,116.3
N2-C4-C5,123.3
N2-C4-C12,117.5
C5-C4-C12,119.2
C4-C5-C6,119.6
C5-C6-C7,121.0
C6-C7-C8,120.9
C7-C8-P9,122.4
C7-C8-C12,117.8
P9-C8-C12,119.5
C8-P9-C10,100.3
C8-P9-C11,101.6

## CN(C)c1cccc(S(=O)(=O)Nc2ccccn2)c1

bond,length (Å)
C1-N2,1.450
N2-C3,1.448
N2-C4,1.383
C4:C5,1.407
C5:C6,1.388
C6:C7,1.389
C7:C8,1.389
C8-S9,1.759
S9=O10,1.425
S9=O11,1.423
S9-N12,1.657
N12-C13,1.411
C13:C14,1.397
C14:C15,1.384
C15:C16,1.392
C16:C17,1.386
C17:N18,1.337
C8:C19,1.388
C19:C4,1.404
N18:C13,1.330

angle,value (degrees)
C1-N2-C3,116.4
C1-N2-C4,117.6
C3-N2-C4,117.9
N2-C4-C5,121.6
N2-C4-C19,120.8
C5-C4-C19,117.6
C4-C5-C6,121.2
C5-C6-C7,121.3
C6-C7-C8,117.4
C7-C8-S9,119.0
C7-C8-C19,122.6
S9-C8-C19,118.2
C8-S9-O10,108.4
C8-S9-O11,108.8

## CN(C)c1cccc(S(=O)(=O)Nc2nonc2O)c1

bond,length (Å)
C1-N2,1.452
N2-C3,1.449
N2-C4,1.375
C4:C5,1.409
C5:C6,1.387
C6:C7,1.390
C7:C8,1.389
C8-S9,1.751
S9=O10,1.434
S9=O11,1.419
S9-N12,1.666
N12-C13,1.398
C13:N14,1.300
N14:O15,1.366
O15:N16,1.377
N16:C17,1.302
C17-O18,1.327
C8:C19,1.389
C19:C4,1.405
C17:C13,1.432

angle,value (degrees)
C1-N2-C3,117.0
C1-N2-C4,118.0
C3-N2-C4,118.3
N2-C4-C5,121.9
N2-C4-C19,120.8
C5-C4-C19,117.4
C4-C5-C6,121.4
C5-C6-C7,121.4
C6-C7-C8,117.0
C7-C8-S9,118.9
C7-C8-C19,123.1
S9-C8-C19,117.8
C8-S9-O10,108.3
C8-S9-O11,110.5

## CN(C)c1cccc(S(=O)(=O)c2nnon2)c1OCCB(O)O

bond,length (Å)
C1-N2,1.462
N2-C3,1.450
N2-C4,1.404
C4:C5,1.398
C5:C6,1.393
C6:C7,1.384
C7:C8,1.393
C8-S9,1.750
S9=O10,1.425
S9=O11,1.432
S9-C12,1.775
C12:N13,1.379
N13:N14,1.251
N14:O15,1.403
O15:N16,1.352
C8:C17,1.394
C17-O18,1.360
O18-C19,1.448
C19-C20,1.511
C20-B21,1.591
B21-O22,1.353
B21-O23,1.367
C17:C4,1.410
N16:C12,1.294

angle,value (degrees)
C1-N2-C3,111.0
C1-N2-C4,114.6
C3-N2-C4,115.9
N2-C4-C5,123.1
N2-C4-C17,119.2
C5-C4-C17,117.6
C4-C5-C6,122.0
C5-C6-C7,120.4
C6-C7-C8,118.0
C7-C8-S9,117.8
C7-C8-C17,122.4
S9-C8-C17,119.7
C8-S9-O10,108.9
C8-S9-O11,110.7